Relaxed molecules: calculated positions (Å); atoms in the order of the SMILES, hydrogens last

COc1ccc(CN)cc1:

Aromatic bonds: C3:C4, C3:C10, C4:C5, C5:C6, C6:C9, C9:C10

Angles: C1–O2–C3 117°, O2–C3–C4 116°, O2–C3–C10 125°, C4–C3–C10 120°, C3–C4–C5 120°, C4–C5–C6 121°, C5–C6–C7 121°, C5–C6–C9 118°, C7–C6–C9 121°, C6–C7–N8 110°, C6–C9–C10 121°, C3–C10–C9 119°

21
COc1ccc(CN)cc1
C 2.92 -2.29 0.59
O 1.53 -2.35 0.81
C 0.81 -1.24 0.50
C -0.57 -1.33 0.72
C -1.39 -0.25 0.43
C -0.86 0.94 -0.07
C -1.75 2.12 -0.36
N -2.92 1.70 -1.14
C 0.51 1.01 -0.29
C 1.35 -0.07 -0.01
H 3.38 -1.51 1.19
H 3.32 -3.26 0.89
H 3.15 -2.12 -0.46
H -0.97 -2.25 1.11
H -2.45 -0.32 0.59
H -2.12 2.53 0.58
H -1.16 2.90 -0.84
H -3.52 2.49 -1.31
H -2.62 1.35 -2.04
H 0.94 1.92 -0.69
H 2.41 0.03 -0.19

CC(=O)N[C@@H](O)[C@@H](O)C[N+](=O)[O-]:

Double bonds: C2=O3, N10=O11

Angles: C1–C2–O3 122°, C1–C2–N4 117°, O3–C2–N4 121°, C2–N4–C5 119°, N4–C5–O6 113°, N4–C5–C7 108°, O6–C5–C7 106°, C5–C7–O8 112°, C5–C7–C9 112°, O8–C7–C9 113°, C7–C9–N10 112°, C9–N10–O11 118°, C9–N10–O12 118°, O11–N10–O12 125°

C5 [C@@H]: H17, O6, C7 clockwise seen from N4
C7 [C@@H]: H19, O8, C9 clockwise seen from C5

22
CC(=O)N[C@@H](O)[C@@H](O)C[N+](=O)[O-]
C 0.19 2.26 2.81
C 0.74 1.27 1.83
O 1.94 1.00 1.78
N -0.15 0.65 1.02
C 0.33 -0.25 0.00
O 1.11 -1.28 0.52
C -0.88 -0.92 -0.65
O -1.86 0.02 -1.03
C -0.47 -1.85 -1.78
N 0.25 -1.13 -2.88
O 1.16 -1.72 -3.44
O -0.14 0.00 -3.18
H 0.18 1.80 3.80
H 0.85 3.12 2.85
H -0.82 2.58 2.56
H -1.10 0.96 0.96
H 0.90 0.33 -0.74
H 1.83 -0.83 0.99
H -1.33 -1.55 0.11
H -1.55 0.44 -1.84
H -1.35 -2.28 -2.25
H 0.20 -2.62 -1.43

C=CO[C@@H](Br)/C=C\C(=O)OC:

Double bonds: C1=C2, C6=C7, C8=O9

Angles: C1–C2–O3 128°, C2–O3–C4 117°, O3–C4–Br5 111°, O3–C4–C6 108°, Br5–C4–C6 106°, C4–C6–C7 126°, C6–C7–C8 125°, C7–C8–O9 126°, C7–C8–O10 110°, O9–C8–O10 124°, C8–O10–C11 114°

C4 [C@@H]: H15, Br5, C6 clockwise seen from O3
C6=C7 Z: C4 and C8 on the same side

20
C=CO[C@@H](Br)/C=C\C(=O)OC
C 3.11 1.50 -0.93
C 2.15 2.41 -0.96
O 0.95 2.38 -0.30
C 0.63 1.22 0.39
Br 1.57 1.16 2.14
C -0.82 1.27 0.70
C -1.67 0.24 0.65
C -1.30 -1.15 0.30
O -0.18 -1.55 0.07
O -2.39 -1.92 0.25
C -2.13 -3.29 -0.10
H 3.08 0.60 -0.33
H 3.99 1.68 -1.52
H 2.22 3.32 -1.54
H 0.95 0.32 -0.11
H -1.19 2.25 0.97
H -2.71 0.40 0.89
H -3.11 -3.77 -0.12
H -1.48 -3.75 0.63
H -1.67 -3.33 -1.08

NCC(=O)NCOc1ccccc1:

Double bond: C3=O4
Aromatic bonds: C8:C9, C8:C13, C9:C10, C10:C11, C11:C12, C12:C13

Angles: N1–C2–C3 113°, C2–C3–O4 121°, C2–C3–N5 115°, O4–C3–N5 125°, C3–N5–C6 124°, N5–C6–O7 112°, C6–O7–C8 119°, O7–C8–C9 115°, O7–C8–C13 125°, C9–C8–C13 120°, C8–C9–C10 120°, C9–C10–C11 120°, C10–C11–C12 119°, C11–C12–C13 121°, C8–C13–C12 119°

25
NCC(=O)NCOc1ccccc1
N -1.00 -2.32 2.20
C -1.08 -2.86 0.85
C -1.29 -1.78 -0.20
O -1.10 -2.01 -1.38
N -1.73 -0.60 0.29
C -1.97 0.56 -0.52
O -1.17 1.66 -0.13
C 0.17 1.62 -0.39
C 0.91 2.67 0.15
C 2.28 2.74 -0.06
C 2.92 1.76 -0.82
C 2.18 0.72 -1.35
C 0.80 0.63 -1.15
H -1.21 -3.03 2.89
H -0.07 -1.98 2.40
H -1.93 -3.53 0.78
H -0.20 -3.43 0.53
H -1.85 -0.55 1.29
H -1.80 0.27 -1.56
H -2.98 0.91 -0.39
H 0.39 3.42 0.74
H 2.84 3.56 0.36
H 3.99 1.82 -0.99
H 2.66 -0.04 -1.94
H 0.25 -0.19 -1.57

CS(=O)(=O)C/C(O)=C/S:

Double bonds: S2=O3, S2=O4, C6=C8

Angles: C1–S2–O3 109°, C1–S2–O4 108°, C1–S2–C5 104°, O3–S2–O4 120°, O3–S2–C5 109°, O4–S2–C5 106°, S2–C5–C6 113°, C5–C6–O7 117°, C5–C6–C8 122°, O7–C6–C8 121°, C6–C8–S9 125°

C6=C8 Z: O7 and S9 on the same side

17
CS(=O)(=O)C/C(O)=C/S
C -0.57 1.28 1.54
S -0.76 -0.47 1.49
O -2.01 -0.83 2.09
O 0.47 -1.06 1.98
C -0.82 -0.86 -0.25
C 0.43 -0.47 -0.97
O 1.59 -1.04 -0.55
C 0.42 0.37 -2.01
S 1.83 0.86 -2.92
H 0.32 1.57 0.99
H -1.46 1.75 1.13
H -0.47 1.53 2.60
H -0.98 -1.94 -0.26
H -1.70 -0.36 -0.67
H 1.50 -1.28 0.38
H -0.51 0.78 -2.37
H 2.71 0.17 -2.18

O=C[C@@H]1O[C@@H]1C1CCC1:

Double bond: O1=C2

Angles: O1–C2–C3 123°, C2–C3–O4 116°, C2–C3–C5 121°, O4–C3–C5 59°, C3–O4–C5 62°, C3–C5–O4 59°, C3–C5–C6 124°, O4–C5–C6 119°, C5–C6–C7 118°, C5–C6–C9 117°, C7–C6–C9 88°, C6–C7–C8 88°, C7–C8–C9 88°, C6–C9–C8 88°

19
O=C[C@@H]1O[C@@H]1C1CCC1
O 1.26 -2.34 2.63
C 1.24 -2.02 1.47
C 0.06 -2.23 0.59
O 0.32 -2.22 -0.81
C -0.44 -1.15 -0.27
C 0.14 0.23 -0.31
C -0.20 1.13 -1.52
C -0.31 2.32 -0.54
C -0.52 1.30 0.60
H 2.11 -1.54 0.99
H -0.63 -2.99 0.94
H -1.50 -1.20 -0.52
H 1.21 0.20 -0.15
H -1.18 0.87 -1.93
H 0.53 1.18 -2.33
H -1.09 3.05 -0.72
H 0.64 2.84 -0.44
H -1.58 1.08 0.74
H -0.06 1.49 1.57